Calculated bonds broken and formed (gas phase, 298.15 K, bond dissociation enthalpies in kJ/mol, from a machine-learned potential, ±2 kJ/mol)

CN(C)CC(N)CCN + bromine (BrBr) -> CN(C)CC(Br)CCN + NBr; broken C-N in CN(C)CC(N)CCN 363.7, Br-Br in bromine (BrBr) 192.5; formed C-Br in CN(C)CC(Br)CCN 297.5, N-Br in NBr 217.8; ΔH 556.2 - 515.3 = 40.9 kJ/mol

CN(C)CC(N)CCO + chlorine (ClCl) -> OCCCl + CN(C)CC(N)Cl; broken C-C in CN(C)CC(N)CCO 352.8, Cl-Cl in chlorine (ClCl) 242.0; formed C-Cl in OCCCl 360.0, C-Cl in CN(C)CC(N)Cl 335.4; ΔH 594.8 - 695.4 = -100.6 kJ/mol

CN(C)CC(N)CS + hydrogen peroxide (OO) -> CN(C)CO + NC(O)CS; broken C-C in CN(C)CC(N)CS 306.9, O-O in hydrogen peroxide (OO) 209.5; formed C-O in CN(C)CO 377.3, C-O in NC(O)CS 392.0; ΔH 516.4 - 769.3 = -252.9 kJ/mol

CN(C)CC(N)C[N+](=O)[O-] + chloromethane (CCl) -> methane (C) + CN(CCl)CC(N)C[N+](=O)[O-]; broken H-C in CN(C)CC(N)C[N+](=O)[O-] 390.3, C-Cl in chloromethane (CCl) 349.7; formed H-C in methane (C) 438.0, C-Cl in CN(CCl)CC(N)C[N+](=O)[O-] 338.8; ΔH 740.0 - 776.8 = -36.8 kJ/mol